# Calculated geometry (gas phase, Å, at the energy minimum)

## C#C[C@H]1CN[C@@](F)(N(C)C[Si](C)(C)C)[C@H](C(=O)O)C1, C13H23FN2O2Si

Rotational constants (GHz): 0.495, 0.234, 0.190

42
C13H23FN2O2Si
H 5.405 0.219 1.451
O 4.727 -0.245 0.943
F 1.565 -0.530 2.255
C 3.642 0.549 0.950
H 0.176 3.048 0.246
H 2.799 -1.082 -0.057
C 1.107 3.270 -3.235
C 0.605 -2.163 -0.013
H -3.902 -1.937 2.218
H -0.305 1.561 -0.565
C -2.814 -2.515 -0.805
H -1.088 0.022 1.811
H 2.506 2.709 -0.408
H 3.230 0.755 -1.722
C 2.297 0.705 -1.161
H 1.424 1.774 1.784
H 1.112 -2.700 0.796
H -0.949 -1.716 1.952
H -2.122 0.554 -1.578
H -4.992 -1.082 1.129
C 1.211 -0.033 0.982
H 1.579 0.146 -1.764
H -2.643 -3.436 -0.246
C -4.002 -1.053 1.586
C -2.872 0.521 -0.785
H -3.855 0.522 -1.259
N 0.728 1.300 1.221
H -3.823 -2.565 -1.220
H -3.959 -0.176 2.232
O 3.635 1.621 1.505
N 0.183 -0.825 0.390
H -2.117 -2.491 -1.643
H 0.844 3.726 -4.157
C 1.416 2.761 -2.186
Si -2.663 -0.997 0.282
C -1.034 -0.896 1.224
H -0.280 -2.728 -0.287
C 0.502 2.043 -0.016
C 2.509 -0.058 0.155
H 1.253 -2.131 -0.886
H -2.782 1.436 -0.199
C 1.745 2.115 -0.918

## C#C[C@H]1CN[C@@](F)(N(C)C[Si](C)(C)C)[C@@H](C(=O)O)C1, C13H23FN2O2Si

Rotational constants (GHz): 0.566, 0.229, 0.225

42
C13H23FN2O2Si
C -0.443 -0.448 -1.077
H -1.274 0.996 0.085
N 0.841 0.017 -0.711
C -2.812 -0.187 -0.603
H 0.050 1.980 -0.937
C -3.094 -1.688 -0.696
H 2.875 -0.197 -1.022
C -3.423 -2.775 1.718
C 2.059 3.960 0.683
H 2.787 4.152 -0.106
C 1.009 1.488 -0.752
F -0.769 0.016 -2.399
H -0.727 -1.234 1.113
H 1.146 4.504 0.436
N -1.434 0.028 -0.155
C -0.060 -2.678 0.108
H 2.455 4.381 1.608
H 1.990 -1.703 -1.146
Si 1.734 2.129 0.872
H -0.463 2.347 2.030
H 3.701 1.566 2.245
H -3.531 -3.215 2.679
H -2.146 -2.090 -2.569
H -2.987 0.268 -1.580
H -3.477 0.272 0.125
H 4.086 1.393 0.535
O -0.243 -2.068 1.278
H 0.084 -2.330 -1.952
H -4.036 -1.812 -1.234
H 1.620 1.764 -1.619
H 0.855 2.187 3.181
H -2.087 -3.454 -1.457
C 1.954 -0.643 -1.385
H 0.268 0.763 2.327
H 1.914 -0.513 -2.473
C -1.996 -2.372 -1.527
C 0.478 1.829 2.222
C 3.311 1.224 1.284
H 3.135 0.151 1.362
C -0.559 -1.969 -1.153
O 0.473 -3.755 0.034
C -3.267 -2.285 0.629

## C#C[C@H]1CN[C@](OC(F)(F)F)(C(C)C)C1, C10H14F3NO

Rotational constants (GHz): 0.778, 0.480, 0.377

29
C10H14F3NO
H -2.182 1.397 1.371
H -1.248 0.770 -2.403
H 0.285 1.669 -0.943
H 1.461 2.196 0.990
C -0.513 0.015 -2.126
C -1.256 -1.132 -1.427
C 1.257 1.457 1.765
H -1.053 2.509 0.603
F 1.478 -1.528 2.582
H -0.318 0.143 2.381
H -1.734 -1.254 0.606
H -1.169 2.460 2.358
F 1.594 -3.116 1.143
C 0.807 -0.758 -4.306
F -0.326 -2.408 1.826
C -1.197 1.847 1.458
H -2.243 -1.306 -1.848
C 0.395 0.590 -1.011
C -0.097 0.793 1.532
C 0.916 -2.021 1.467
H 2.071 0.737 1.776
H 1.251 1.978 2.722
H 1.334 -1.072 -5.172
C 0.207 -0.401 -3.323
N -1.354 -0.611 -0.070
H -0.671 -2.053 -1.492
C -0.083 -0.083 0.280
O 0.945 -1.180 0.442
H 1.442 0.361 -1.181

## C#C[C@H]1CN[C@H](P(C)C)C[C@@H]1OC, C10H18NOP

Rotational constants (GHz): 1.187, 0.404, 0.319

31
C10H18NOP
H -1.453 -0.311 -0.141
P -1.895 1.832 0.925
H 2.207 -2.859 1.122
H 0.796 -1.646 -0.212
H -3.075 1.349 2.976
H -1.391 0.858 3.108
N -0.600 1.159 -1.321
C -3.480 1.583 0.037
C 0.245 0.293 -2.125
C 1.308 -0.683 -0.070
H 0.192 -0.225 1.711
C 2.332 -1.000 -2.294
C -0.859 0.601 0.004
H 0.447 0.773 -3.080
H -0.163 2.068 -1.217
H 1.839 -1.640 2.364
H -4.254 2.201 0.491
C 1.577 -0.081 -1.446
C -2.255 0.865 2.446
H -2.544 -0.163 2.218
H -3.797 0.539 0.063
H 2.166 0.829 -1.295
H -3.354 1.890 -0.999
C 0.425 0.247 0.755
O 2.557 -0.901 0.553
H 3.523 -1.993 1.944
C 2.895 -1.772 -3.029
H 0.991 1.160 0.966
H 3.413 -2.446 -3.665
C 2.516 -1.900 1.547
H -0.307 -0.626 -2.335

## C#C[C@H]1CN[C@H](S(=O)(=O)c2cccc(S(N)(=O)=O)c2)C1, C12H14N2O4S2

Rotational constants (GHz): 0.767, 0.133, 0.130

34
C12H14N2O4S2
H 2.194 0.397 2.947
H -4.411 1.632 -4.178
O -1.824 0.504 1.682
H 0.047 -0.612 3.503
C -0.628 1.351 -3.277
H -4.986 0.736 -2.864
N 1.626 -0.847 0.635
H 2.952 -2.220 1.604
H -2.413 -0.074 -0.750
C 0.437 1.856 -2.537
C 2.168 -0.692 2.908
C -1.620 0.461 -1.253
C -0.547 0.972 -0.536
H -0.347 -1.619 0.944
C 3.472 -1.733 4.981
H -0.672 1.474 -4.349
C 0.483 1.670 -1.161
H 1.296 2.055 -0.564
O 0.355 1.712 1.783
H 1.630 -1.417 -0.195
C 2.884 -1.249 4.047
C 0.365 -0.896 1.344
O -2.622 0.067 -4.937
H 1.231 2.392 -3.036
N -4.185 1.132 -3.332
S -3.001 0.024 -3.561
O -3.424 -1.179 -2.922
S -0.483 0.698 1.208
H 3.625 -0.610 1.280
C 0.703 -1.143 2.817
H 3.989 -2.148 5.810
C 2.723 -1.151 1.559
H 0.631 -2.209 3.026
C -1.647 0.664 -2.628

## C#C[C@H]1CN[C@](SC)([C@@H](C)C/C=N\O)[C@@H]1C(F)F, C12H18F2N2OS

Rotational constants (GHz): 0.502, 0.328, 0.243

36
C12H18F2N2OS
C -0.197 0.090 -3.582
N -1.732 1.591 3.556
H 0.533 1.166 -5.438
F -2.478 -1.167 -0.319
C 3.167 -0.454 -0.392
C 0.042 -0.003 1.320
C -0.129 1.485 1.668
H -1.631 -1.048 -2.617
H 0.809 -0.613 3.243
S 1.824 0.695 -0.754
H 2.768 -1.466 -0.408
H -0.059 -2.732 -2.195
H 0.823 1.988 1.501
C 0.189 0.657 -4.573
H -0.901 -0.514 1.543
H -2.379 0.701 0.348
C -2.194 0.152 -0.570
C 1.126 -0.619 2.200
C -0.656 -0.615 -2.392
F -3.101 0.567 -1.496
H 1.337 -1.646 1.912
C -0.798 0.293 -1.141
H -0.669 1.345 -1.398
H 0.186 1.928 3.849
C 0.317 -0.214 -0.178
H -3.484 1.258 3.014
O -2.650 1.264 2.538
H 2.049 -0.045 2.125
C -0.547 1.684 3.091
H -0.867 1.959 1.021
N 0.463 -1.628 -0.488
H 3.629 -0.253 0.570
C 0.313 -1.743 -1.937
H -0.290 -2.126 -0.026
H 1.282 -1.601 -2.413
H 3.904 -0.336 -1.183